Fish of single atoms of C and O, C11O4, calculated

Start (Å):
O 3.62 0.11 -0.07
O 2.48 0.61 0.09
C 1.34 1.16 -0.03
C 0.23 1.67 0.07
O -0.63 1.12 0.01
C -1.73 0.24 -0.00
C -2.70 -0.52 -0.00
O -3.61 -1.29 -0.02
C -3.63 0.02 -0.01
C -3.66 1.31 -0.06
C -2.74 0.61 -0.05
C -0.88 -1.07 0.03
C 0.22 -1.59 -0.09
C 1.36 -1.13 0.07
C 2.43 -0.57 0.03

Relaxed: C9O2 and C2O2
Energy released: 5077 kJ/mol, ±2%

Relaxed positions (Å):
O (4.34, -0.56, -0.13); O (2.46, 2.16, 0.47); C (1.29, 2.29, 0.30); C (0.03, 2.42, 0.11); O (-1.14, 2.55, -0.06); C (-2.00, -0.96, -0.06); C (-2.77, -2.15, -0.01); O (-4.17, -1.78, -0.01); C (-4.20, -0.48, -0.06); C (-4.06, 0.87, -0.12); C (-2.87, 0.15, -0.10); C (-0.60, -0.95, -0.07); C (0.64, -1.01, -0.08); C (1.96, -1.11, -0.09); C (3.19, -0.76, -0.11)

Heated to 2200 K, 1.5 ps at each temperature: C7 and 4 CO